Calculated positions (Å), relaxed molecules. Atoms in no particular order

atom,x (Å),y (Å),z (Å)
H1,0.498,-0.282,1.706
H2,-1.430,0.891,0.874
H3,-1.220,-2.443,1.588
C4,1.095,-2.678,1.128
H5,-1.566,2.630,0.541
C6,-1.971,1.236,-1.212
O7,1.997,-1.541,-0.746
C8,-1.304,1.664,0.115
C9,0.064,1.526,-0.592
H10,-0.308,0.707,-2.672
H11,0.334,2.478,-1.054
H12,-0.555,-0.428,-1.337
C13,1.264,1.014,0.181
H14,2.105,0.858,-0.492
S15,-0.175,-2.559,2.414
C16,1.402,-1.428,0.314
N17,1.021,-0.250,0.847
H18,-2.836,0.580,-1.156
H19,-2.220,2.102,-1.824
H20,2.008,-2.963,1.648
H21,0.857,-3.474,0.430
C22,-0.621,0.617,-1.635
H23,1.560,1.744,0.936

Bonds of each atom but hydrogen, with their lengths:
C4: S15 1.811, C16 1.523, H20 1.089, H21 1.085
C6: C8 1.546, H18 1.087, H19 1.089, C22 1.544
O7: C16 1.221
C8: H2 1.091, H5 1.088, C6 1.546, C9 1.546
C9: C8 1.546, H11 1.092, C13 1.516, C22 1.544
C13: C9 1.516, H14 1.088, N17 1.449, H23 1.091
S15: H3 1.337, C4 1.811
C16: C4 1.523, O7 1.221, N17 1.348
N17: H1 1.006, C13 1.449, C16 1.348
C22: C6 1.544, C9 1.544, H10 1.087, H12 1.089

Double bond: O7=C16

SMILES: O=C(CS)NCC1CCC1

Atoms in the order of the SMILES: O7, C16, C4, S15, N17, C13, C9, C8, C6, C22

---

atom,x (Å),y (Å),z (Å)
H1,-2.153,2.096,-3.948
H2,-0.082,3.212,-0.871
H3,-1.402,0.125,0.641
F4,0.881,-2.872,4.107
H5,-0.873,2.229,0.376
S6,1.853,1.478,-1.868
C7,1.934,-1.726,1.244
C8,-0.432,2.213,-0.620
H9,-0.915,3.253,-3.379
H10,-0.501,1.519,-3.579
F11,1.842,-4.098,2.624
C12,0.691,1.217,-0.751
C13,0.768,-2.140,1.878
O14,-2.208,0.530,-1.590
C15,0.705,0.058,0.165
H16,2.861,-2.255,1.415
C17,-0.457,-0.364,0.821
O18,-2.806,2.927,-1.339
C19,-0.427,-1.465,1.666
C20,1.899,-0.639,0.388
C21,-1.277,2.232,-3.317
H22,-1.333,-1.799,2.150
S23,-1.852,1.916,-1.683
H24,2.798,-0.313,-0.115
F25,-0.308,-4.040,2.750
C26,0.797,-3.295,2.838

Bonds of each atom but hydrogen, with their lengths:
F4: C26 1.340
S6: C12 1.633
C7: C13 1.390, H16 1.081, C20 1.384
C8: H2 1.088, H5 1.089, C12 1.507, S23 1.798
F11: C26 1.335
C12: S6 1.633, C8 1.507, C15 1.477
C13: C7 1.390, C19 1.389, C26 1.502
O14: S23 1.434
C15: C12 1.477, C17 1.400, C20 1.400
C17: H3 1.079, C15 1.400, C19 1.388
O18: S23 1.432
C19: C13 1.389, C17 1.388, H22 1.080
C20: C7 1.384, C15 1.400, H24 1.081
C21: H1 1.088, H9 1.085, H10 1.086, S23 1.761
S23: C8 1.798, O14 1.434, O18 1.432, C21 1.761
F25: C26 1.336
C26: F4 1.340, F11 1.335, C13 1.502, F25 1.336

Double bonds: S6=C12, O14=S23, O18=S23
Aromatic bonds: C7:C13, C7:C20, C13:C19, C15:C17, C15:C20, C17:C19

SMILES: CS(=O)(=O)CC(=S)c1ccc(C(F)(F)F)cc1

Atoms in the order of the SMILES: C21, S23, O14, O18, C8, C12, S6, C15, C17, C19, C13, C26, F4, F11, F25, C7, C20

---

atom,x (Å),y (Å),z (Å)
H1,-1.468,-1.267,-1.249
H2,-1.282,0.052,-3.368
H3,2.147,-2.128,1.726
C4,0.485,-1.279,0.590
H5,0.783,0.622,-0.212
N6,-1.282,3.025,-0.003
C7,-0.930,-0.331,-1.202
O8,2.419,-0.046,1.507
C9,0.182,-0.281,-0.240
H10,2.124,-0.438,3.574
H11,-2.864,0.720,-1.556
C12,-1.813,0.897,-1.392
H13,0.756,0.460,2.723
H14,-0.093,-2.197,0.583
C15,1.596,-1.207,1.564
C16,-1.525,2.081,-0.627
H17,0.027,1.077,-2.608
C18,1.591,-0.225,2.656
C19,-0.853,0.466,-2.469

Bonds of each atom but hydrogen, with their lengths:
C4: C9 1.333, H14 1.085, C15 1.479
N6: C16 1.157
C7: H1 1.081, C9 1.471, C12 1.524, C19 1.499
O8: C15 1.424, C18 1.428
C9: C4 1.333, H5 1.085, C7 1.471
C12: C7 1.524, H11 1.078, C16 1.439, C19 1.506
C15: H3 1.085, C4 1.479, O8 1.424, C18 1.469
C16: N6 1.157, C12 1.439
C18: O8 1.428, H10 1.083, H13 1.082, C15 1.469
C19: H2 1.079, C7 1.499, C12 1.506, H17 1.080

Double bond: C4=C9
Triple bond: N6#C16

SMILES: N#C[C@H]1C[C@H]1/C=C/[C@@H]1CO1

Atoms in the order of the SMILES: N6, C16, C12, C19, C7, C9, C4, C15, C18, O8

---

atom,x (Å),y (Å),z (Å)
C1,-0.168,-2.918,1.401
C2,1.391,0.946,-1.015
H3,0.044,-3.542,0.534
H4,-1.503,-1.578,0.364
H5,1.732,1.869,-0.547
H6,-0.819,-0.903,1.826
H7,2.222,0.249,-1.052
N8,0.472,-0.917,0.170
C9,-0.875,2.376,-0.142
H10,0.734,-2.867,2.008
C11,0.961,1.256,-2.380
O12,-0.821,0.970,0.100
N13,0.609,1.511,-3.451
H14,-0.784,2.604,-1.202
C15,-0.589,-1.531,0.961
C16,0.306,0.279,-0.200
H17,-1.852,2.690,0.209
H18,-0.953,-3.392,1.987
H19,-0.108,2.900,0.426

Bonds of each atom but hydrogen, with their lengths:
C1: H3 1.089, H10 1.088, C15 1.515, H18 1.088
C2: H5 1.090, H7 1.085, C11 1.464, C16 1.512
N8: C15 1.459, C16 1.263
C9: O12 1.428, H14 1.088, H17 1.085, H19 1.089
C11: C2 1.464, N13 1.156
O12: C9 1.428, C16 1.356
N13: C11 1.156
C15: C1 1.515, H4 1.093, H6 1.093, N8 1.459
C16: C2 1.512, N8 1.263, O12 1.356

Double bond: N8=C16
Triple bond: C11#N13

SMILES: CC/N=C(/CC#N)OC

Atoms in the order of the SMILES: C1, C15, N8, C16, C2, C11, N13, O12, C9